Reaction enthalpies from bond strengths (calculated, isolated molecules, 298.15 K, bond dissociation enthalpies in kJ/mol, ±2 kJ/mol):

[N-]=[N+]=NC(=O)CC1CCC1 + BrBr (bromine) → BrC1CCC1 (bromocyclobutane) + [N-]=[N+]=NC(=O)CBr; broken C-C in [N-]=[N+]=NC(=O)CC1CCC1 361.4, Br-Br in BrBr (bromine) 192.5; formed C-Br in BrC1CCC1 (bromocyclobutane) 305.6, C-Br in [N-]=[N+]=NC(=O)CBr 257.8; ΔH 553.9 - 563.4 = -9.5 kJ/mol

[N-]=[N+]=NC(=O)CCCO + N (ammonia) → [N-]=[N+]=NC(=O)CN + CCO (ethanol); broken C-C in [N-]=[N+]=NC(=O)CCCO 360.1, N-H in N (ammonia) 448.6; formed C-N in [N-]=[N+]=NC(=O)CN 341.4, C-H in CCO (ethanol) 426.3; ΔH 808.7 - 767.7 = 41.0 kJ/mol

[N-]=[N+]=NC(=O)CCF + CCl (chloromethane) → C (methane) + [N-]=[N+]=NC(=O)C(Cl)CF; broken H-C in [N-]=[N+]=NC(=O)CCF 395.6, C-Cl in CCl (chloromethane) 349.7; formed H-C in C (methane) 438.0, C-Cl in [N-]=[N+]=NC(=O)C(Cl)CF 309.9; ΔH 745.3 - 747.9 = -2.6 kJ/mol